## Conformers (computed, isolated molecules, atoms numbered as in the SMILES, hydrogens last, ±0.1 kcal/mol)

### O=C(CC1CC1)OC(=O)C[N+](=O)[O-]

conformer	shape	relative energy (kcal/mol)
1	O1-C2-C3-C4 -106°; C2-C3-C4-C5 74°; O1-C2-O7-C8 15°; C2-O7-C8-O9 -142°; O7-C8-C10-N11 42°	0.00
2	O1-C2-C3-C4 9°; C2-C3-C4-C5 155°; O1-C2-O7-C8 19°; C2-O7-C8-O9 -160°; O7-C8-C10-N11 43°	0.01
3	O1-C2-C3-C4 -7°; C2-C3-C4-C5 -83°; O1-C2-O7-C8 17°; C2-O7-C8-O9 -130°; O7-C8-C10-N11 45°	0.17
4	O1-C2-C3-C4 7°; C2-C3-C4-C5 85°; O1-C2-O7-C8 16°; C2-O7-C8-O9 -129°; O7-C8-C10-N11 45°	0.45
5	O1-C2-C3-C4 -11°; C2-C3-C4-C5 -85°; O1-C2-O7-C8 7°; C2-O7-C8-O9 -162°; O7-C8-C10-N11 162°	0.93

### O=C(C[C@H]1CO1)OC(=O)C[C@H]1CO1

conformer	shape	relative energy (kcal/mol)
1	O1-C2-C3-C4 -121°; C2-C3-C4-C5 -143°; O1-C2-O7-C8 -138°; C2-O7-C8-O9 19°; O7-C8-C10-C11 -179°	0.00
2	O1-C2-C3-C4 -115°; C2-C3-C4-C5 -137°; O1-C2-O7-C8 -142°; C2-O7-C8-O9 22°; O7-C8-C10-C11 -178°	0.47
3	O1-C2-C3-C4 -24°; C2-C3-C4-C5 -149°; O1-C2-O7-C8 3°; C2-O7-C8-O9 -114°; O7-C8-C10-C11 -155°	1.13
4	O1-C2-C3-C4 -21°; C2-C3-C4-C5 -148°; O1-C2-O7-C8 11°; C2-O7-C8-O9 -142°; O7-C8-C10-C11 149°	1.26
5	O1-C2-C3-C4 -4°; C2-C3-C4-C5 95°; O1-C2-O7-C8 105°; C2-O7-C8-O9 0°; O7-C8-C10-C11 -180°	1.62

### O=C(C[C@H]1CO1)OC(=O)C[N+](=O)[O-]

conformer	shape	relative energy (kcal/mol)
1	O1-C2-C3-C4 -118°; C2-C3-C4-C5 -139°; O1-C2-O7-C8 -139°; C2-O7-C8-O9 21°; O7-C8-C10-N11 -169°	0.00
2	O1-C2-C3-C4 -16°; C2-C3-C4-C5 -151°; O1-C2-O7-C8 -19°; C2-O7-C8-O9 161°; O7-C8-C10-N11 -45°	1.10
3	O1-C2-C3-C4 7°; C2-C3-C4-C5 92°; O1-C2-O7-C8 -17°; C2-O7-C8-O9 128°; O7-C8-C10-N11 -43°	1.34
4	O1-C2-C3-C4 -21°; C2-C3-C4-C5 -145°; O1-C2-O7-C8 8°; C2-O7-C8-O9 -157°; O7-C8-C10-N11 159°	2.01

### O=C(CCCO)OC(=O)C[C@H]1CO1

conformer	shape	relative energy (kcal/mol)
1	O1-C2-C3-C4 -30°; C2-C3-C4-C5 -63°; C3-C4-C5-O6 -57°; C4-C5-O6-H20 85°; O1-C2-O7-C8 114°; hydrogen bond O6-H···O9 2.03 Å	0.00
2	O1-C2-C3-C4 -84°; C2-C3-C4-C5 -61°; C3-C4-C5-O6 -58°; C4-C5-O6-H20 134°; O1-C2-O7-C8 43°; hydrogen bond O6-H···O13 1.97 Å	0.66
3	O1-C2-C3-C4 -44°; C2-C3-C4-C5 -72°; C3-C4-C5-O6 54°; C4-C5-O6-H20 62°; O1-C2-O7-C8 10°	1.90
4	O1-C2-C3-C4 -135°; C2-C3-C4-C5 67°; C3-C4-C5-O6 -61°; C4-C5-O6-H20 -174°; O1-C2-O7-C8 21°	2.27
5	O1-C2-C3-C4 7°; C2-C3-C4-C5 71°; C3-C4-C5-O6 60°; C4-C5-O6-H20 -175°; O1-C2-O7-C8 11°	2.78

### O=C(CCCO)OC(=O)Cc1cccs1

conformer	shape	relative energy (kcal/mol)
1	O1-C2-C3-C4 -154°; C2-C3-C4-C5 62°; C3-C4-C5-O6 59°; C4-C5-O6-H22 -155°; O1-C2-O7-C8 11°	0.00
2	O1-C2-C3-C4 4°; C2-C3-C4-C5 -177°; C3-C4-C5-O6 60°; C4-C5-O6-H22 68°; O1-C2-O7-C8 -25°	1.30
3	O1-C2-C3-C4 35°; C2-C3-C4-C5 70°; C3-C4-C5-O6 -56°; C4-C5-O6-H22 -51°; O1-C2-O7-C8 -11°	1.36
4	O1-C2-C3-C4 2°; C2-C3-C4-C5 -180°; C3-C4-C5-O6 -61°; C4-C5-O6-H22 178°; O1-C2-O7-C8 -16°	1.65
5	O1-C2-C3-C4 -131°; C2-C3-C4-C5 70°; C3-C4-C5-O6 -61°; C4-C5-O6-H22 170°; O1-C2-O7-C8 -16°	2.47

### O=C(CCCO)OC(=O)Cc1ccncc1

conformer	shape	relative energy (kcal/mol)
1	O1-C2-C3-C4 -31°; C2-C3-C4-C5 -65°; C3-C4-C5-O6 -58°; C4-C5-O6-H23 87°; O1-C2-O7-C8 116°; hydrogen bond O6-H···O9 2.05 Å	0.00
2	O1-C2-C3-C4 -113°; C2-C3-C4-C5 67°; C3-C4-C5-O6 -178°; C4-C5-O6-H23 147°; O1-C2-O7-C8 9°	0.22
3	O1-C2-C3-C4 92°; C2-C3-C4-C5 -71°; C3-C4-C5-O6 180°; C4-C5-O6-H23 -83°; O1-C2-O7-C8 4°; hydrogen bond O6-H···N14 2.13 Å	0.76
4	O1-C2-C3-C4 127°; C2-C3-C4-C5 -58°; C3-C4-C5-O6 -172°; C4-C5-O6-H23 -71°; O1-C2-O7-C8 138°	0.96
5	O1-C2-C3-C4 -123°; C2-C3-C4-C5 -180°; C3-C4-C5-O6 61°; C4-C5-O6-H23 -180°; O1-C2-O7-C8 -17°	2.68